Calculated geometry and vibrations of COC(=O)c1cc2ccc(C=O)cc2o1, C11H8O4 (gas phase, Å, at the energy minimum):

23
COC(=O)c1cc2ccc(C=O)cc2o1
C 2.896 -3.389 -1.767
O 2.120 -2.265 -1.330
C 1.130 -2.580 -0.495
O 0.874 -3.695 -0.113
C 0.359 -1.401 -0.071
C -0.711 -1.347 0.762
C -1.075 0.036 0.837
C -2.064 0.773 1.508
C -2.094 2.140 1.328
C -1.161 2.784 0.491
C -1.216 4.249 0.313
O -2.025 4.973 0.846
C -0.174 2.074 -0.182
C -0.162 0.704 0.015
O 0.717 -0.169 -0.544
H 2.263 -4.098 -2.294
H 3.354 -3.882 -0.914
H 3.650 -2.978 -2.427
H -1.161 -2.194 1.249
H -2.780 0.281 2.150
H -2.834 2.752 1.823
H -0.446 4.663 -0.363
H 0.543 2.567 -0.823

Harmonic vibrations (cm^-1): 51, 56, 93, 106, 149, 171, 190, 202, 290, 300, 301, 338, 374, 438, 438, 539, 600, 604, 615, 690, 760, 780, 788, 803, 832, 848, 871, 886, 936, 970, 988, 1019, 1022, 1122, 1126, 1161, 1186, 1206, 1228, 1265, 1306, 1331, 1355, 1389, 1417, 1467, 1480, 1497, 1507, 1519, 1611, 1634, 1664, 1755, 1782, 2930, 3069, 3153, 3187, 3200, 3201, 3214, 3274
Zero-point energy: 106.2 kcal/mol
Entropy at 298.15 K (vibrations below 60 cm^-1 counted as 60): 469.9 J/(mol K)
Rotational constants (GHz): 2.112, 0.268, 0.238